Proton affinities (computed, gas phase, 298.15 K, machine-learned potential, ±0.4 kcal/mol):

Nc1cccc(C(=O)NCO)c1

| ion formed | atom | proton affinity (kcal/mol) |
| --- | --- | --- |
| Nc1cccc(C(=[OH+])NCO)c1 | O | 216.0 |
| [NH3+]c1cccc(C(=O)NCO)c1 | N | 207.4 |

O=Cc1ccoc1

| ion formed | atom | proton affinity (kcal/mol) |
| --- | --- | --- |
| [OH+]=Cc1ccoc1 | O | 197.4 |

FC1CCCCO1

| ion formed | atom | proton affinity (kcal/mol) |
| --- | --- | --- |
| FC1CCCC[OH+]1 | O | 189.5 |